**Reaction thermochemistry, calculated (isolated molecules, 298.15 K, ±0.03 eV)**

reaction                                                                    type                                heat of reaction (eV)  ΔG (eV)
CC(=O)C1CCCN1 + methylamine (CN) ⇌ CN=C(C)C1CCCN1 + water (O)               imine formation with methylamine    -0.021                 0.020
CC(=O)C1CCCN1 + chlorine (ClCl) ⇌ O=C(CCl)C1CCCN1 + hydrogen chloride (Cl)  chlorination of a saturated carbon  -1.067                 -1.038
CC(=O)C1CCCN1 + methane (C) ⇌ ethane (CC) + O=CC1CCCN1                      exchange of groups with methane     0.431                  0.407
CC(=O)C1CCCN1 + hydroxylamine (NO) ⇌ CC(=NO)C1CCCN1 + water (O)             oxime formation                     -0.454                 -0.390